Calculated vibrations of C#C[C@@]12CCC[C@@H](C)[C@@]1(O)[C@]2(C#N)NP(C)C, C13H19N2OP (gas phase, harmonic):

Vibrational wavenumbers, cm⁻¹: 39, 73, 97, 114, 118, 138, 149, 167, 178, 211, 232, 239, 240, 248, 260, 287, 294, 314, 356, 359, 389, 392, 426, 452, 477, 503, 516, 568, 577, 605, 618, 630, 660, 690, 706, 723, 737, 739, 785, 797, 828, 831, 852, 878, 881, 922, 951, 963, 972, 998, 1025, 1044, 1068, 1106, 1137, 1175, 1202, 1208, 1224, 1243, 1272, 1312, 1316, 1318, 1334, 1335, 1358, 1368, 1393, 1415, 1421, 1460, 1460, 1467, 1475, 1480, 1484, 1495, 1504, 1505, 1513, 2158, 2277, 3027, 3036, 3043, 3052, 3060, 3064, 3080, 3096, 3111, 3114, 3117, 3122, 3136, 3138, 3143, 3151, 3459, 3528, 3654
Zero-point energy: 783 kJ/mol
Entropy at 298.15 K (vibrations below 60 cm^-1 counted as 60): 559.4 J/(mol K)
Rotational constants (GHz): 0.673, 0.374, 0.330